Acidities (computed, isolated molecules, 298.15 K, ±2 kJ/mol)

N#CCOC(=O)NCO

| ion formed | atom | deprotonation enthalpy (kJ/mol) |
| --- | --- | --- |
| N#CCOC(=O)[N-]CO | N | 1434.2 |
| N#CCOC(=O)NC[O-] | O | 1490.9 |
| N#C[CH-]OC(=O)NCO | C | 1519.6 |

CC(=O)CC1COOC1

| ion formed | atom | deprotonation enthalpy (kJ/mol) |
| --- | --- | --- |
| CC(=O)[CH-]C1COOC1 | C | 1496.2 |
| [CH2-]C(=O)CC1COOC1 | C | 1506.5 |